# Electron affinities of radicals, calculated (gas phase, 298.15 K, ±2 kJ/mol)

radical: anion; electron affinity (kJ/mol)
[CH2]C(=O)NN1CCOC(CO)C1: [CH2-]C(=O)NN1CCOC(CO)C1; 187
CC(=O)[N]N1CCOC(CO)C1: CC(=O)[N-]N1CCOC(CO)C1; 209
CC(=O)NN1CCOC(C[O])C1: CC(=O)NN1CCOC(C[O-])C1; 226